Computed bond lengths and angles (gas phase, atoms numbered as in the SMILES, hydrogens last):

C[C@H]1C[C@H]2CCN[C@H]2[C@@](C)(OC(=O)c2ccnnn2)C1:

bond: length (Å)
C1-C2: 1.522
C2-C3: 1.524
C3-C4: 1.528
C4-C5: 1.530
C5-C6: 1.540
C6-N7: 1.473
N7-C8: 1.457
C8-C9: 1.527
C9-C10: 1.519
C9-O11: 1.469
O11-C12: 1.316
C12=O13: 1.208
C12-C14: 1.508
C14:C15: 1.382
C15:C16: 1.380
C16:N17: 1.336
N17:N18: 1.322
N18:N19: 1.323
C9-C20: 1.522
C20-C2: 1.529
C8-C4: 1.530
N19:C14: 1.336
C1-H21: 1.090
C1-H22: 1.090
C1-H23: 1.091
C2-H24: 1.095
C3-H25: 1.094
C3-H26: 1.093
C4-H27: 1.091
C5-H28: 1.089
C5-H29: 1.090
C6-H30: 1.091
C6-H31: 1.092
N7-H32: 1.009
C8-H33: 1.101
C10-H34: 1.090
C10-H35: 1.088
C10-H36: 1.086
C15-H37: 1.079
C16-H38: 1.081
C20-H39: 1.092
C20-H40: 1.089

angle: value (degrees)
C1-C2-C3: 111.1
C1-C2-C20: 110.1
C3-C2-C20: 109.9
C2-C3-C4: 113.1
C3-C4-C5: 111.4
C3-C4-C8: 111.6
C5-C4-C8: 100.5
C4-C5-C6: 103.7
C5-C6-N7: 105.1
C6-N7-C8: 108.1
N7-C8-C9: 111.9
N7-C8-C4: 101.9
C9-C8-C4: 114.4
C8-C9-C10: 110.6

CCCC([SiH3])=S:

bond: length (Å)
C1-C2: 1.522
C2-C3: 1.534
C3-C4: 1.502
C4-Si5: 1.888
C4=S6: 1.627
C1-H7: 1.090
C1-H8: 1.089
C1-H9: 1.090
C2-H10: 1.093
C2-H11: 1.091
C3-H12: 1.094
C3-H13: 1.091
Si5-H14: 1.469
Si5-H15: 1.477
Si5-H16: 1.479

angle: value (degrees)
C1-C2-C3: 112.7
C2-C3-C4: 112.0
C3-C4-Si5: 119.3
C3-C4-S6: 122.8
Si5-C4-S6: 117.8

COC(=O)c1c(F)c(C(C)C)c(COC#N)c([N+](=O)[O-])c1Cl:

bond: length (Å)
C1-O2: 1.438
O2-C3: 1.330
C3=O4: 1.200
C3-C5: 1.500
C5:C6: 1.384
C6-F7: 1.339
C6:C8: 1.392
C8-C9: 1.515
C9-C10: 1.530
C9-C11: 1.530
C8:C12: 1.404
C12-C13: 1.503
C13-O14: 1.462
O14-C15: 1.293
C15#N16: 1.161
C12:C17: 1.394
C17-N18: 1.466
N18=O19: 1.225
N18-O20: 1.217
C17:C21: 1.386
C21-Cl22: 1.714
C21:C5: 1.388
C1-H23: 1.083
C1-H24: 1.086
C1-H25: 1.086
C9-H26: 1.088
C10-H27: 1.088
C10-H28: 1.089
C10-H29: 1.089
C11-H30: 1.090
C11-H31: 1.089
C11-H32: 1.087
C13-H33: 1.085
C13-H34: 1.085

angle: value (degrees)
C1-O2-C3: 114.3
O2-C3-O4: 125.7
O2-C3-C5: 110.8
O4-C3-C5: 123.6
C3-C5-C6: 120.0
C3-C5-C21: 121.5
C6-C5-C21: 118.5
C5-C6-F7: 116.3
C5-C6-C8: 124.5
F7-C6-C8: 119.3
C6-C8-C9: 120.9
C6-C8-C12: 116.3
C9-C8-C12: 122.8
C8-C9-C10: 111.3

FC(F)C1=CCC[C@H]1Cc1ccccc1:

bond: length (Å)
F1-C2: 1.369
C2-F3: 1.363
C2-C4: 1.482
C4=C5: 1.334
C5-C6: 1.502
C6-C7: 1.540
C7-C8: 1.545
C8-C9: 1.547
C9-C10: 1.505
C10:C11: 1.396
C11:C12: 1.391
C12:C13: 1.390
C13:C14: 1.391
C14:C15: 1.391
C8-C4: 1.511
C15:C10: 1.397
C2-H16: 1.089
C5-H17: 1.082
C6-H18: 1.090
C6-H19: 1.093
C7-H20: 1.089
C7-H21: 1.090
C8-H22: 1.091
C9-H23: 1.092
C9-H24: 1.090
C11-H25: 1.083
C12-H26: 1.081
C13-H27: 1.081
C14-H28: 1.081
C15-H29: 1.081

angle: value (degrees)
F1-C2-F3: 105.8
F1-C2-C4: 111.4
F3-C2-C4: 110.5
C2-C4-C5: 123.6
C2-C4-C8: 124.0
C5-C4-C8: 112.3
C4-C5-C6: 111.7
C5-C6-C7: 102.4
C6-C7-C8: 105.9
C7-C8-C9: 113.5
C7-C8-C4: 101.5
C9-C8-C4: 113.5
C8-C9-C10: 113.9
C9-C10-C11: 120.6

C[Si](C)(C)[C@H](N)c1nnsn1:

bond: length (Å)
C1-Si2: 1.864
Si2-C3: 1.861
Si2-C4: 1.866
Si2-C5: 1.912
C5-N6: 1.462
C5-C7: 1.492
C7:N8: 1.377
N8:N9: 1.293
N9:S10: 1.655
S10:N11: 1.619
N11:C7: 1.321
C1-H12: 1.091
C1-H13: 1.091
C1-H14: 1.090
C3-H15: 1.091
C3-H16: 1.090
C3-H17: 1.091
C4-H18: 1.092
C4-H19: 1.090
C4-H20: 1.091
C5-H21: 1.092
N6-H22: 1.012
N6-H23: 1.013

angle: value (degrees)
C1-Si2-C3: 111.3
C1-Si2-C4: 110.3
C1-Si2-C5: 109.4
C3-Si2-C4: 111.3
C3-Si2-C5: 107.1
C4-Si2-C5: 107.2
Si2-C5-N6: 107.8
Si2-C5-C7: 111.5
N6-C5-C7: 115.1
C5-C7-N8: 120.4
C5-C7-N11: 123.1
N8-C7-N11: 116.4
C7-N8-N9: 111.8
N8-N9-S10: 109.0

CC[C@](C)(CS(C)(=O)=O)c1nnoc1[C@H](O)OC:

bond: length (Å)
C1-C2: 1.523
C2-C3: 1.549
C3-C4: 1.533
C3-C5: 1.542
C5-S6: 1.786
S6-C7: 1.762
S6=O8: 1.442
S6=O9: 1.433
C3-C10: 1.509
C10:N11: 1.382
N11:N12: 1.257
N12:O13: 1.407
O13:C14: 1.336
C14-C15: 1.505
C15-O16: 1.386
C15-O17: 1.400
O17-C18: 1.422
C14:C10: 1.365
C1-H19: 1.089
C1-H20: 1.090
C1-H21: 1.088
C2-H22: 1.087
C2-H23: 1.094
C4-H24: 1.085
C4-H25: 1.091
C4-H26: 1.086
C5-H27: 1.092
C5-H28: 1.090
C7-H29: 1.088
C7-H30: 1.087
C7-H31: 1.086
C15-H32: 1.094
O16-H33: 0.970
C18-H34: 1.088
C18-H35: 1.085
C18-H36: 1.093

angle: value (degrees)
C1-C2-C3: 114.8
C2-C3-C4: 108.1
C2-C3-C5: 105.5
C2-C3-C10: 110.6
C4-C3-C5: 110.0
C4-C3-C10: 109.9
C5-C3-C10: 112.6
C3-C5-S6: 122.2
C5-S6-C7: 108.6
C5-S6-O8: 109.1
C5-S6-O9: 105.8
C7-S6-O8: 106.2
C7-S6-O9: 108.2
O8-S6-O9: 118.8